Calculated bonds broken and formed (isolated molecules, 298.15 K, bond dissociation enthalpies in kcal/mol, ±0.5 kcal/mol):

C=Cc1cccc(SC)n1 + ClCl → C=Cc1nc(SC)ccc1Cl + Cl
Broken: C-H in C=Cc1cccc(SC)n1 113.9, Cl-Cl in ClCl 57.8
Formed: C-Cl in C=Cc1nc(SC)ccc1Cl 96.4, H-Cl in Cl 103.0
ΔH = 171.7 - 199.4 = -27.7 kcal/mol